## Geometry, calculated (isolated molecules, Å, at the energy minimum)

43
C14H21N3O3S2
C -2.2756 1.4115 -2.2380
C 0.7433 2.2238 -0.6993
C 1.3526 -1.9001 1.2911
H 0.2517 -3.9460 -1.7671
C -0.3764 -3.0104 0.0617
H -2.6156 -0.3983 -1.1684
H -3.0494 -3.2020 1.2100
C 0.1993 1.0391 0.1458
O 0.7675 -0.8774 3.5818
H 1.2861 1.8723 -1.5770
S -0.5083 3.4028 -1.3382
H -0.1295 1.1473 2.3261
H -0.9948 -0.2724 -1.8138
H -1.6342 3.1265 -3.3743
O 3.1735 -1.1484 2.9596
O -2.6331 -2.6205 0.5687
S 1.8237 -0.8356 2.6235
C -1.2122 2.4069 -2.6732
H -3.0834 1.9558 -1.7437
C 0.6452 1.3723 1.5964
H -1.8604 1.6305 0.3872
H 2.6724 0.8579 1.4531
C -1.2952 0.7542 0.0610
C 0.9750 2.8551 1.5196
H -1.5050 -0.0411 0.7773
C 0.5634 -3.3703 -0.9049
N 1.8573 0.6730 2.0236
H -0.3876 1.9028 -3.1838
N 1.6397 2.9045 0.2166
C 0.0202 -2.2754 1.1742
H -0.6897 -1.9884 1.9333
H 2.6158 -3.3056 -1.5029
C 2.3059 -2.2650 0.3466
H -2.7014 0.9619 -3.1398
C -1.7882 0.2980 -1.3171
H 0.7256 0.1405 -0.1816
H 1.8668 3.8406 -0.0916
N -1.7011 -3.4739 -0.0814
H -1.9720 -3.4790 -1.0563
H 3.3388 -1.9784 0.4795
H 0.0527 3.4463 1.5526
H 1.6409 3.1727 2.3176
C 1.8956 -3.0084 -0.7543

Structure: O=S(=O)(N[C@H]1CN[C@@H]2SCCCC[C@H]12)c1cccc(NO)c1

43
C14H21N3O3S2
N -1.3267 0.5666 -1.6542
H 2.4224 1.0141 1.8981
S -3.8025 -0.6482 -1.3720
H 0.8253 -0.6927 -1.7167
O 1.9875 3.0713 3.1473
C -3.9205 -2.9784 0.2492
H 3.4880 0.9000 -2.2516
C -4.2942 -1.4965 0.1529
H -2.5259 -3.2601 -1.3463
C 2.9799 2.9036 1.0307
C -1.4178 -1.0911 0.0560
S 2.4777 -0.8691 -0.2478
H 0.2765 -0.2153 1.1218
H 3.5874 4.6213 -0.1078
H -3.9256 -0.9373 1.0098
H -4.0246 -3.2736 1.2974
H -1.1994 1.5582 0.2588
C -2.5321 -3.3636 -0.2592
C 2.7365 1.5345 1.0078
H -5.3790 -1.3857 0.1591
H 0.2401 1.6828 -0.7755
C -1.3477 -2.5893 0.3201
O 3.2270 -1.4747 -1.2983
C 3.3395 1.4733 -1.3485
H -2.3827 -4.4261 -0.0599
H -1.2743 -2.7601 1.3969
C -0.5821 1.0326 -0.4784
H -2.0480 -0.6125 0.8065
C -1.9685 -0.7142 -1.3211
H 2.5483 4.5796 2.0390
C 3.5817 2.8423 -1.3069
C 3.3953 3.5563 -0.1318
H 3.9172 3.3572 -2.1957
H -0.4287 -2.9769 -0.1230
O 2.5067 -1.3624 1.0906
N 0.9206 -0.9081 -0.7305
C -0.1096 -0.2929 0.1079
H -1.9869 1.2473 -2.0000
H 2.5345 2.9088 3.9196
H -4.6519 -3.5592 -0.3151
H -1.6756 -1.4531 -2.0680
C 2.9127 0.8425 -0.1860
N 2.8994 3.6490 2.2248

Structure: O=S(=O)(N[C@H]1CN[C@@H]2SCCCC[C@@H]12)c1cccc(NO)c1

25
C9H11F3O2
C -0.9973 0.1579 0.9245
C -2.8059 -0.6846 2.4039
F 2.5143 -1.0519 -0.9610
H 2.4881 1.5825 0.3863
O -0.2436 -0.7676 0.0991
C 0.4509 2.0821 0.2037
C -0.0579 1.2782 1.3586
H 0.4938 -2.6197 -1.3786
H -3.1479 -1.2419 3.2634
C -1.5164 -0.6312 2.0801
H -0.7749 -1.1564 2.6713
C 1.8784 -1.2181 -2.1227
F 2.5705 -2.1222 -2.8278
H -0.2898 2.6242 -0.3736
H -1.8172 0.5542 0.3280
H 2.0528 2.7120 -1.0101
C 0.4566 -1.6894 -1.9393
O -1.1617 0.0745 -1.7867
F 1.9416 -0.0620 -2.7850
H -3.5521 -0.1673 1.8152
H -0.6175 1.9134 2.0494
H 0.7768 0.8423 1.9111
H 0.0402 -1.8614 -2.9272
C 1.7308 2.1309 -0.1584
C -0.4124 -0.6784 -1.2244

Structure: C=CC[C@H](C=C)OC(=O)CC(F)(F)F

11
CH3BClNO4
O 1.2746 0.1355 1.4324
Cl -0.4402 0.8779 -2.0875
H 0.6059 -0.5217 1.6789
O -2.0467 -1.0159 -0.9264
O -0.9213 -1.2903 0.9923
H -2.5823 -1.6814 -0.4791
H 2.5223 1.8240 0.1927
O 1.7854 1.5840 -0.3714
C -1.0440 -0.7481 -0.0900
B 1.0093 0.6434 0.2140
N -0.1629 0.1927 -0.5560

Structure: O=C(O)N(Cl)B(O)O

34
C14H13F3N2OS
C -0.0397 0.6868 -1.3381
H -0.1348 3.3232 1.6833
C 0.5244 0.1315 -3.6541
F -1.2647 2.4392 3.0582
H -1.6167 1.3541 0.9103
O 1.1055 2.3592 -0.1648
C 0.2445 1.4997 -0.1346
H -1.7101 -0.3985 -0.5561
C -0.5533 1.2461 1.1501
N -0.3360 -0.1111 1.5718
C -0.2503 2.3533 2.1614
H 1.6436 -0.4095 0.9174
F -1.2024 -0.2688 3.7434
H 3.0157 1.6673 -4.9888
C -0.5294 -0.7838 -3.7081
C 0.6939 -2.1571 1.8468
C -0.7154 -2.2160 2.4713
H -0.7028 -1.3362 -4.6202
H 1.4746 -0.2951 2.6748
C -1.0840 -0.2308 -1.4190
H -1.3752 -2.8771 1.9141
H -2.1498 -1.6546 -2.6186
C 1.0041 -0.6646 1.7620
H 0.6769 -2.5801 0.8441
C -1.3284 -0.9537 -2.5910
H -2.2634 -0.6534 2.1029
H 1.4320 -2.6986 2.4329
C -1.2310 -0.7793 2.4287
S 2.1038 1.9197 -2.7192
N 1.3868 0.3956 -4.7037
C 2.2402 1.2954 -4.3352
F 0.8808 2.0797 2.8498
C 0.7610 0.8653 -2.4784
H -0.7005 -2.5477 3.5064

Structure: O=C(c1cccc2ncsc12)[C@H](C(F)F)N1CCC[C@H]1F

22
C7H8F3NO3
F 0.2055 0.2579 3.0013
C 1.0286 -0.0475 0.2523
H -1.3524 1.0900 1.0801
H -1.8860 -0.7000 -1.3390
O 2.2123 0.3938 -3.0613
F 1.0884 -1.6680 2.6088
O 2.5393 1.6308 -1.3060
H 0.7456 -0.9072 -1.7228
C -0.4628 0.8531 -1.5586
H 1.9295 -0.6259 0.4495
H -2.5282 0.9303 -1.0995
H 1.1724 0.9475 0.6713
H -0.3222 -1.7164 0.4743
C -1.6852 0.2769 -0.8895
C 0.8154 0.0725 -1.2505
F -1.0339 -1.5033 2.9344
C 0.0180 -0.9037 2.3653
C -1.4587 0.1084 0.6151
H -2.3245 -0.3742 1.0639
O -0.4656 1.8399 -2.2471
C -0.1967 -0.7092 0.8819
N 1.9611 0.7541 -1.9238

Structure: O=C1CC[C@H](C(F)(F)F)C[C@@H]1[N+](=O)[O-]